# Calculated electron affinities of radicals (gas phase, 298.15 K, ±0.5 kcal/mol)

radical: anion | electron affinity (kcal/mol)
[C]#CCCCC[N+](=O)[O-]: [C-]#CCCCC[N+](=O)[O-] | 75.1
O=CN1CC(F)[CH]C1=O: O=CN1CC(F)[CH-]C1=O | 67.2
O=C([CH]F)OCBr: O=C([CH-]F)OCBr | 50.4
NCCC([CH]C=O)CN: NCCC([CH-]C=O)CN | 49.6
CC(C)C1=CN=N[N]1: CC(C)c1cnn[n-]1 | 76.1
C=CC[N]C(=O)COO: C=CC[N-]C(=O)COO | 79.5
C=CCNC(=O)CO[O]: C=CCNC(=O)CO[O-] | 54.3